Tautomeric equilibria (calculated, gas phase, 298.15 K, from a machine-learned potential, ±1.5 kJ/mol)

tautomer A	tautomer B	ΔH (A to B) (kJ/mol)	ΔG (A to B) (kJ/mol)
NC1=CC(C=O)N=N1	Nc1cc(C=O)[nH]n1	-124	-122
N=C1CC(=CO)N=N1	Nc1cc(C=O)[nH]n1	-122	-123
NC1=CC(=CO)N=N1	Nc1cc(C=O)[nH]n1	-93	-94
Nc1cc(C=O)n[nH]1	Nc1cc(C=O)[nH]n1	-10	-8
Cc1c[nH]cn1	Cc1cnc[nH]1	3	3
CC(=O)CC(C)=C(N)O	CC(=O)CC(C)C(N)=O	-90	-91
CC(O)=CC(C)C(N)=O	CC(=O)CC(C)C(N)=O	-36	-39
C=C(O)CC(C)=C(N)O	CC(=O)CC(C)C(N)=O	-146	-148
CC(O)=CC(C)=C(N)O	CC(=O)CC(C)C(N)=O	-130	-131
CP(C)C=C(O)N=[N+]=[N-]	CP(C)CC(=O)N=[N+]=[N-]	-67	-66
N=c1nc[nH][nH]1	Nc1nc[nH]n1	-100	-101
N=c1[nH]cn[nH]1	Nc1nc[nH]n1	-56	-52
Nc1nnc[nH]1	Nc1nc[nH]n1	-32	-31
Nc1ncn[nH]1	Nc1nc[nH]n1	-4	-3
CCC(O)(C#N)C(=N)O	CCC(O)(C#N)C(N)=O	-63	-63
C=C(O)NC1C2CC21	CC(=O)NC1C2CC21	-95	-99
CC(O)=NC1C2CC21	CC(=O)NC1C2CC21	-48	-53
C=C(O)OC=O	CC(=O)OC=O	-88	-93